# Calculated tautomeric equilibria (isolated molecules, 298.15 K, machine-learned potential, ±3 kJ/mol)

tautomer A                           tautomer B                           ΔH (A to B) (kJ/mol)  ΔG (A to B) (kJ/mol)
NNC1CCC(=CNc2ccccc2)Cc2ncccc2S1      NNC1CCC(C=Nc2ccccc2)Cc2ncccc2S1      -17                   -14
OC(=NC(S)Cl)c1ccccc1                 O=C(NC(S)Cl)c1ccccc1                 -46                   -48
CC(=O)NC=C(O)c1cccc(C(C)=O)c1        CC(=O)NCC(=O)c1cccc(C(C)=O)c1        -29                   -33
C=C(O)NCC(=O)c1cccc(C(=C)O)c1        CC(=O)NCC(=O)c1cccc(C(C)=O)c1        -156                  -161
C=C(O)NCC(=O)c1cccc(C(C)=O)c1        CC(=O)NCC(=O)c1cccc(C(C)=O)c1        -106                  -110
C=C(O)c1cccc(C(=O)CNC(C)=O)c1        CC(=O)NCC(=O)c1cccc(C(C)=O)c1        -50                   -52
C=C(O)c1cccc(NC(O)=C=[N+]([O-])O)c1  CC(=O)c1cccc(NC(=O)C[N+](=O)[O-])c1  -258                  -262
C=C(O)c1cccc(N=C(O)C[N+](=O)[O-])c1  CC(=O)c1cccc(NC(=O)C[N+](=O)[O-])c1  -102                  -104
C=C(O)c1cccc(N=C(O)C=[N+]([O-])O)c1  CC(=O)c1cccc(NC(=O)C[N+](=O)[O-])c1  -123                  -129
C=C(O)c1cccc(NC(=O)C=[N+]([O-])O)c1  CC(=O)c1cccc(NC(=O)C[N+](=O)[O-])c1  -79                   -82
CC(O)=NCSCCc1ccccc1                  CC(=O)NCSCCc1ccccc1                  -59                   -58
C=C(O)NCSCCc1ccccc1                  CC(=O)NCSCCc1ccccc1                  -109                  -109
c1cc(-c2c[nH]cn2)ccn1                c1cc(-c2cnc[nH]2)ccn1                8                     7
C1=CC(=C2C=NC=N2)C=CN1               c1cc(-c2cnc[nH]2)ccn1                -78                   -79